## Computed heats of reaction (gas phase, 298.15 K, ±0.9 kcal/mol)

reaction,ΔH (kcal/mol)
CC(CCCc1ccccc1)C(=O)OO + ClCl ⇌ CC(CC(Cl)Cc1ccccc1)C(=O)OO + Cl,-31.0
CC(CCCc1ccccc1)C(=O)OO + CSC ⇌ CC(CCCc1ccccc1)C(=O)O + CS(C)=O,-47.1
CC(CCCc1ccccc1)C(C)(C)C + C ⇌ CCC(C)(C)C + CCCCc1ccccc1,1.8
CC(CCCc1ccccc1)C(C)(C)C + ClCl ⇌ CC(C)(C)C(C)(Cl)CCCc1ccccc1 + Cl,-32.5